Tautomers, calculated (gas phase, 298.15 K, machine-learned potential, ±0.5 kcal/mol)

tautomer A,tautomer B,ΔH (A to B) (kcal/mol),ΔG (A to B) (kcal/mol)
CP(C)C1=C(O)OCC1C1CO1,CP(C)C1C(=O)OCC1C1CO1,-18.4,-18.0
CP(C)C1=C(O)OCC1[Si](C)(C)C,CP(C)C1C(=O)OCC1[Si](C)(C)C,-22.6,-22.8
CP(C)C1COC(=O)C1=[N+]([O-])O,CP(C)C1COC(=O)C1[N+](=O)[O-],-4.5,-5.7
CP(C)C1COC(O)=C1[N+](=O)[O-],CP(C)C1COC(=O)C1[N+](=O)[O-],-10.2,-11.3